**Heats of reaction (computed, gas phase, 298.15 K, ±3 kJ/mol)**

reaction	type	reaction enthalpy (kJ/mol)	Gibbs energy of reaction (kJ/mol)
CCC(C)(C)C + COC=S → COC(=S)CC(C)(C)C + methane, C	reverse of the exchange of groups with methane	-38	-28
COC(=S)CC(C)(C)CCl + hydrogen chloride, Cl → COC(=S)CC(C)(C)C + chlorine, ClCl	reverse of the chlorination of a saturated carbon	120	117
COC(=S)C(Cl)C(C)(C)C + hydrogen chloride, Cl → COC(=S)CC(C)(C)C + chlorine, ClCl	reverse of the chlorination of a saturated carbon	112	110
CC(=O)OC(O)CCC(N)=O + hydrogen chloride, Cl → CC(=O)OC(Cl)CCC(N)=O + water, O	reverse of the exchange of chlorine for hydroxyl	11	7
CC(=O)OC(Cl)CCC(=O)O + ammonia, N → CC(=O)OC(Cl)CCC(N)=O + water, O	reverse of the hydrolysis of the C(=O)-N bond	-7	-7
CC(=O)OCCl + CCCC(N)=O → CC(=O)OC(Cl)CCC(N)=O + methane, C	reverse of the exchange of groups with methane	-43	-28
CC(=O)OC=CCC(N)=O + hydrogen chloride, Cl → CC(=O)OC(Cl)CCC(N)=O	reverse of the loss of hydrogen chloride	-69	-25
C1=CNCOC1 + hydrogen chloride, Cl → ClC1CNCOC1	reverse of the loss of hydrogen chloride	-57	-11
C1=COCNC1 + hydrogen chloride, Cl → ClC1CNCOC1	reverse of the loss of hydrogen chloride	-54	-7
ClC1CNCOC1Cl + hydrogen chloride, Cl → ClC1CNCOC1 + chlorine, ClCl	reverse of the chlorination of a saturated carbon	136	133
OC1CNCOC1 + hydrogen chloride, Cl → ClC1CNCOC1 + water, O	reverse of the exchange of chlorine for hydroxyl	-20	-23
Cc1ccc(N)cc1 + O=NCC[SiH3] → Nc1ccc(C(C[SiH3])N=O)cc1 + methane, C	reverse of the exchange of groups with methane	-23	-10
CC(N=O)c1ccc(N)cc1 + C[SiH3] → Nc1ccc(C(C[SiH3])N=O)cc1 + methane, C	reverse of the exchange of groups with methane	-3	3
Nc1ccc(C(Cl)(C[SiH3])N=O)cc1 + hydrogen chloride, Cl → Nc1ccc(C(C[SiH3])N=O)cc1 + chlorine, ClCl	reverse of the chlorination of a saturated carbon	119	114
Nc1ccc(C(C[SiH3])N=O)cc1Cl + hydrogen chloride, Cl → Nc1ccc(C(C[SiH3])N=O)cc1 + chlorine, ClCl	reverse of the chlorination of the aromatic ring	127	123